# Electron affinities of radicals (calculated, gas phase, 298.15 K, ±0.5 kcal/mol)

{"radical": "[O]N1C=CC=CC1", "anion": "[O-]N1C=CC=CC1", "electron_affinity_kcal_per_mol": 25.1}
{"radical": "CSCN=C[CH]C(=O)O", "anion": "CSCN=C[CH-]C(=O)O", "electron_affinity_kcal_per_mol": 65.0}
{"radical": "CSCN=CCC([O])=O", "anion": "CSCN=CCC(=O)[O-]", "electron_affinity_kcal_per_mol": 87.2}